## Calculated reaction enthalpies from bond strengths (isolated molecules, 298.15 K, bond dissociation enthalpies in kJ/mol, ±1.8 kJ/mol)

CC(S)CF + methane, C -> CC(C)(S)CF + hydrogen, [H][H]
Broken: C-H in CC(S)CF 391, C-H in methane, C 438
Formed: C-C in CC(C)(S)CF 353, H-H in hydrogen, [H][H] 435
ΔH = 829 - 788 = 41 kJ/mol